## Conformers, computed (isolated molecules, atoms numbered as in the SMILES, hydrogens last, ±0.1 kcal/mol)

### C#CC[C@@H]1C=C[C@H](C(C)(C)C)C=C1

conformer: shape, energy above the lowest (kcal/mol)
- 1: C2-C3-C4-C5 -174°; C6-C7-C8-C9 -63°, 0.00
- 2: C2-C3-C4-C5 63°; C6-C7-C8-C9 176°, 0.91

### N#CNC(=S)Nc1ccc(N)cc1

- 1: C2-N3-C4-S5 176°; N3-C4-N6-C7 179°; C4-N6-C7-C8 54°; C9-C10-N11-H18 -157°, 0.00
- 2: C2-N3-C4-S5 177°; N3-C4-N6-C7 179°; C4-N6-C7-C8 51°; C9-C10-N11-H18 26°, 0.11
- 3: C2-N3-C4-S5 1°; N3-C4-N6-C7 2°; C4-N6-C7-C8 77°; C9-C10-N11-H18 -159°, 1.66
- 4: C2-N3-C4-S5 153°; N3-C4-N6-C7 -19°; C4-N6-C7-C8 -53°; C9-C10-N11-H18 26°, 1.88

### OCc1cccnn1

- 1: H9-O1-C2-C3 1°; O1-C2-C3-C4 180°; hydrogen bond O1-H···N8 1.98 Å, 0.00
- 2: H9-O1-C2-C3 179°; O1-C2-C3-C4 1°, 1.53
- 3: H9-O1-C2-C3 -64°; O1-C2-C3-C4 -80°, 1.83

### C[C@H](CCC[C@H]1NCC[C@@H]1CCO)Oc1csnn1

- 1: C1-C2-C3-C4 -179°; C2-C3-C4-C5 -59°; C3-C4-C5-C6 -60°; C4-C5-C6-N7 81°; C9-C10-C11-C12 66°, 0.00
- 2: C1-C2-C3-C4 175°; C2-C3-C4-C5 179°; C3-C4-C5-C6 -178°; C4-C5-C6-N7 67°; C9-C10-C11-C12 178°, 0.20
- 3: C1-C2-C3-C4 -177°; C2-C3-C4-C5 -55°; C3-C4-C5-C6 -174°; C4-C5-C6-N7 66°; C9-C10-C11-C12 77°, 0.69
- 4: C1-C2-C3-C4 67°; C2-C3-C4-C5 171°; C3-C4-C5-C6 59°; C4-C5-C6-N7 60°; C9-C10-C11-C12 78°, 0.81
- 5: C1-C2-C3-C4 65°; C2-C3-C4-C5 172°; C3-C4-C5-C6 63°; C4-C5-C6-N7 60°; C9-C10-C11-C12 65°, 1.34

### C[C@H](CCC[C@@H]1NCC[C@H]1CCO)Oc1csnn1

- 1: C1-C2-C3-C4 -176°; C2-C3-C4-C5 -60°; C3-C4-C5-C6 -177°; C4-C5-C6-N7 -59°; C9-C10-C11-C12 53°; hydrogen bond O13-H···N7 1.87 Å, 0.00
- 2: C1-C2-C3-C4 177°; C2-C3-C4-C5 179°; C3-C4-C5-C6 67°; C4-C5-C6-N7 -172°; C9-C10-C11-C12 54°; hydrogen bond O13-H···N7 1.88 Å, 1.91
- 3: C1-C2-C3-C4 -44°; C2-C3-C4-C5 -74°; C3-C4-C5-C6 -56°; C4-C5-C6-N7 -45°; C9-C10-C11-C12 -178°, 3.94
- 4: C1-C2-C3-C4 63°; C2-C3-C4-C5 173°; C3-C4-C5-C6 178°; C4-C5-C6-N7 -171°; C9-C10-C11-C12 53°; hydrogen bond O13-H···N7 1.89 Å, 4.02
- 5: C1-C2-C3-C4 -58°; C2-C3-C4-C5 -168°; C3-C4-C5-C6 -59°; C4-C5-C6-N7 -58°; C9-C10-C11-C12 177°, 4.24

### C[C@H](CCC[C@@H]1NCC[C@@H]1CCO)Oc1csnn1

- 1: C1-C2-C3-C4 174°; C2-C3-C4-C5 -74°; C3-C4-C5-C6 168°; C4-C5-C6-N7 44°; C9-C10-C11-C12 67°, 0.00
- 2: C1-C2-C3-C4 62°; C2-C3-C4-C5 55°; C3-C4-C5-C6 57°; C4-C5-C6-N7 179°; C9-C10-C11-C12 -48°; hydrogen bond O13-H···N7 1.87 Å, 0.60
- 3: C1-C2-C3-C4 177°; C2-C3-C4-C5 -179°; C3-C4-C5-C6 -176°; C4-C5-C6-N7 -63°; C9-C10-C11-C12 65°, 0.82
- 4: C1-C2-C3-C4 74°; C2-C3-C4-C5 179°; C3-C4-C5-C6 -175°; C4-C5-C6-N7 -59°; C9-C10-C11-C12 67°, 2.00
- 5: C1-C2-C3-C4 -56°; C2-C3-C4-C5 -174°; C3-C4-C5-C6 -178°; C4-C5-C6-N7 -60°; C9-C10-C11-C12 64°, 2.17